Calculated tautomers (gas phase, 298.15 K, from a machine-learned potential, ±0.03 eV)

tautomer A	tautomer B	ΔH (A to B) (eV)	ΔG (A to B) (eV)	B at equilibrium (%)
N#Cc1ccc(C2C(=O)NC(=O)C2Br)cc1	N#Cc1ccc(C2=C(O)NC(=O)C2Br)cc1	0.707	0.688	<1
N#Cc1ccc(C2C(=O)NC(=O)C2Br)cc1	N#Cc1ccc(C2=C(O)N=C(O)C2Br)cc1	1.035	1.035	<1
N#Cc1ccc(C2C(=O)NC(=O)C2Br)cc1	N#Cc1ccc(C2C(=O)NC(O)=C2Br)cc1	0.841	0.813	<1
N#Cc1ccc(C2C(=O)NC(=O)C2Br)cc1	N#Cc1ccc(C2C(=O)N=C(O)C2Br)cc1	0.664	0.667	<1